Calculated tautomers (isolated molecules, 298.15 K, ±0.014 to 0.03 eV):

tautomer A: tautomer B, ΔH (A to B) (eV), ΔG (A to B) (eV)
- CC(CCCO)C(=O)O: CC(CCCO)=C(O)O, 0.899, 0.870
- Brc1nc(C2CC2)c[nH]1: Brc1ncc(C2CC2)[nH]1, -0.047, -0.048
- ON=CC(O)OB(O)c1cncs1: O=NCC(O)OB(O)c1cncs1, 0.668, 0.648
- N#CCC=CC(=O)COc1ccccc1: N#CC=CCC(O)=COc1ccccc1, 0.277, 0.270
- N#CCC=CC(=O)COc1ccccc1: N#CCC=CC(O)=COc1ccccc1, 0.180, 0.172
- N#CCC=CC(=O)COc1ccccc1: N#CC=CCC(=O)COc1ccccc1, -0.028, -0.015
- N#CCC=CC(=O)COc1ccccc1: N#CC=CC=C(O)COc1ccccc1, 0.140, 0.136
- O=C(C1CCCCC1)n1cncn1: OC(=C1CCCCC1)n1cncn1, 0.869, 0.857
- O=[N+]([O-])CNS(=O)(=O)c1cccc(Cl)c1: O=S(=O)(NC=[N+]([O-])O)c1cccc(Cl)c1, 0.520, 0.504
- C#CCNC(=O)C(N)OC: C#CCNC(O)C(=N)OC, 0.567, 0.597
- C#CCNC(=O)C(N)OC: C#CCN=C(O)C(N)OC, 0.568, 0.588
- C#CCNC(=O)C(N)OC: C#CCNC(O)=C(N)OC, 1.043, 1.069
- CCC=NC(C)=O: C=C(O)N=CCC, 0.668, 0.703
- NC(=O)c1ccnc(S)c1: N=C(O)c1cc[nH]c(=S)c1, 0.571, 0.603
- NC(=O)c1ccnc(S)c1: N=C(O)c1ccnc(S)c1, 0.487, 0.502
- NC(=O)c1ccnc(S)c1: NC(=O)c1cc[nH]c(=S)c1, 0.038, 0.052
- CC(=O)OCOC(=O)NCCc1ccccc1: CC(=O)OCOC(O)=NCCc1ccccc1, 0.926, 0.929
- CC(=O)OCOC(=O)NCCc1ccccc1: C=C(O)OCOC(O)=NCCc1ccccc1, 1.926, 1.960
- CC(=O)OCOC(=O)NCCc1ccccc1: C=C(O)OCOC(=O)NCCc1ccccc1, 1.221, 1.206
- C#CCC=CC(=O)CCO: C#CCC=CC(O)=CCO, 0.366, 0.375
- C#CCC=CC(=O)CCO: C#CC=CCC(=O)CCO, -0.050, -0.045
- C#CCC=CC(=O)CCO: C#CC=CC=C(O)CCO, 0.271, 0.270
- C#CCC=CC(=O)CCO: C#CC=CCC(O)=CCO, 0.401, 0.410
- CC(=O)C1COC(O)C1: C=C(O)C1COC(O)C1, 0.504, 0.490
- CC(=O)C1COC(O)C1: CC(O)=C1COC(O)C1, 0.451, 0.427